# Reaction enthalpies from bond strengths (calculated, gas phase, 298.15 K, bond dissociation enthalpies in kJ/mol, ±2 kJ/mol)

C=CC1CC(Cl)CCC1=O + S -> O=C1CCC(Cl)CC1S + C=C
Broken: C-C in C=CC1CC(Cl)CCC1=O 384.8, S-H in S 380.5
Formed: C-S in O=C1CCC(Cl)CC1S 277.8, C-H in C=C 462.1
ΔH = 765.3 - 739.9 = 25.4 kJ/mol

COCC(N)CCN + C -> COCC(C)N + CCN
Broken: C-C in COCC(N)CCN 349.4, C-H in C 438.0
Formed: C-C in COCC(C)N 349.6, C-H in CCN 425.7
ΔH = 787.4 - 775.3 = 12.1 kJ/mol